Computed positions (Å), molecules relaxed and distorted. Atoms in the order of the SMILES, hydrogens last

C[Si](C)(C)[C@@H](O)CC(=O)CB(O)O

Relaxed:
atom x y z
C1 -1.13 -0.61 3.02
Si2 0.04 0.47 2.05
C3 -0.73 2.14 1.72
C4 1.67 0.66 2.94
C5 0.38 -0.36 0.38
O6 1.09 -1.56 0.66
C7 -0.91 -0.65 -0.42
C8 -0.49 -1.11 -1.79
O9 -0.01 -2.23 -1.93
C10 -0.58 -0.15 -2.94
B11 0.66 -0.20 -3.95
O12 0.99 0.87 -4.72
O13 1.41 -1.31 -4.10
H14 -1.32 -0.20 4.01
H15 -0.70 -1.61 3.15
H16 -2.09 -0.72 2.51
H17 -0.11 2.74 1.06
H18 -0.86 2.70 2.65
H19 -1.72 2.05 1.26
H20 2.35 1.29 2.37
H21 2.14 -0.31 3.07
H22 1.53 1.11 3.92
H23 1.01 0.32 -0.22
H24 1.07 -2.12 -0.13
H25 -1.53 0.24 -0.48
H26 -1.45 -1.46 0.08
H27 -1.45 -0.47 -3.52
H28 -0.80 0.86 -2.59
H29 0.44 1.64 -4.57
H30 1.09 -2.00 -3.49

7.48 eV higher:
atom x y z
C1 -0.99 -0.48 3.13
Si2 0.06 0.35 2.02
C3 -0.72 2.18 1.76
C4 1.68 0.60 2.89
C5 0.34 -0.46 0.22
O6 1.08 -1.67 0.69
C7 -0.90 -0.68 -0.47
C8 -0.60 -0.98 -1.86
O9 0.03 -2.24 -1.92
C10 -0.45 -0.13 -2.89
B11 0.72 -0.31 -3.97
O12 0.86 0.88 -4.71
O13 1.53 -1.23 -4.16
H14 -1.37 -0.25 4.01
H15 -0.68 -1.52 3.33
H16 -1.93 -0.64 2.51
H17 -0.10 2.73 1.00
H18 -0.98 2.89 2.65
H19 -1.84 2.13 1.30
H20 2.33 1.25 2.39
H21 2.18 -0.18 3.06
H22 1.44 1.12 4.21
H23 0.79 0.28 -0.42
H24 1.06 -2.37 -0.17
H25 -1.61 0.11 -0.48
H26 -1.49 -1.41 0.19
H27 -1.64 -0.39 -3.50
H28 -0.80 0.97 -2.73
H29 0.49 1.73 -4.54
H30 1.04 -1.91 -3.40

CS(=O)(=O)[C@@H]1O[C@H]1[N+](=O)[O-]

0.49 eV higher:
atom x y z
C1 1.87 1.53 -0.33
S2 0.18 1.20 -0.70
O3 -0.70 2.43 -0.27
O4 0.10 0.65 -2.02
C5 -0.21 -0.10 0.45
O6 0.48 -1.33 0.24
C7 -0.87 -1.29 -0.08
N8 -1.76 -2.02 0.85
O9 -1.42 -2.10 2.02
O10 -2.78 -2.47 0.35
H11 1.95 1.87 0.70
H12 2.17 2.33 -1.02
H13 2.45 0.63 -0.52
H14 -0.35 0.19 1.48
H15 -1.18 -1.40 -1.11

Relaxed:
atom x y z
C1 1.87 1.53 -0.33
S2 0.18 1.20 -0.70
O3 -0.62 2.32 -0.31
O4 0.10 0.65 -2.02
C5 -0.21 -0.10 0.45
O6 0.48 -1.33 0.24
C7 -0.87 -1.29 -0.08
N8 -1.76 -2.02 0.85
O9 -1.42 -2.10 2.02
O10 -2.78 -2.47 0.35
H11 1.95 1.87 0.70
H12 2.17 2.33 -1.02
H13 2.45 0.63 -0.52
H14 -0.35 0.19 1.48
H15 -1.18 -1.40 -1.11